Bonds broken and formed, calculated (isolated molecules, 298.15 K, bond dissociation enthalpies in kJ/mol, from a machine-learned potential, ±2 kJ/mol):

C[Si](C)(C)CSC(=O)COC(F)(F)F + O -> OCOC(F)(F)F + C[Si](C)(C)CSC=O; broken C-C in C[Si](C)(C)CSC(=O)COC(F)(F)F 337, O-H in O 496; formed C-O in OCOC(F)(F)F 418, C-H in C[Si](C)(C)CSC=O 371; ΔH 833 - 789 = 44 kJ/mol

Cc1ccc(CC(=O)SCBr)cc1 + C -> CCBr + Cc1ccc(CC(=O)S)cc1; broken C-S in Cc1ccc(CC(=O)SCBr)cc1 305, C-H in C 438; formed C-C in CCBr 378, S-H in Cc1ccc(CC(=O)S)cc1 364; ΔH 743 - 742 = 1 kJ/mol

N#CCCC(=O)SCC(N)=O + F -> NF + N#CCCC(=O)SCC=O; broken N-C in N#CCCC(=O)SCC(N)=O 419, F-H in F 570; formed N-F in NF 292, C-H in N#CCCC(=O)SCC=O 372; ΔH 989 - 664 = 325 kJ/mol